Calculated effects of one substituent (gas phase, 298.15 K, machine-learned potential, ±0.5 kcal/mol)

Bond dissociation enthalpy

| substituent | molecule | product | bond dissociation enthalpy (kcal/mol) |
| --- | --- | --- | --- |
| methoxy | COC(C#N)CN(C)C | COC(C#N)[CH]N(C)C + [H] | 90.8 |
| H | CN(C)CCC#N | CN(C)[CH]CC#N + [H] | 91.9 |
| 4-fluorophenyl | CN(C)CC(C#N)c1ccc(F)cc1 | CN(C)[CH]C(C#N)c1ccc(F)cc1 + [H] | 92.2 |
| amino | CN(C)CC(N)C#N | CN(C)[CH]C(N)C#N + [H] | 92.4 |
| carboxy | CN(C)CC(C#N)C(=O)O | CN(C)[CH]C(C#N)C(=O)O + [H] | 94.5 |

| substituent | molecule | product | bond dissociation enthalpy (kcal/mol) |
| --- | --- | --- | --- |
| hydroxy | CC(=O)OCC(=O)C(O)O | CC(=O)OCC(=O)C([O])O + [H] | 104.3 |
| ethyl | CCC(O)C(=O)COC(C)=O | CCC([O])C(=O)COC(C)=O + [H] | 106.7 |
| hydroxymethyl | CC(=O)OCC(=O)C(O)CO | CC(=O)OCC(=O)C([O])CO + [H] | 106.9 |
| H | CC(=O)OCC(=O)CO | CC(=O)OCC(=O)C[O] + [H] | 107.1 |
| methoxycarbonyl | COC(=O)C(O)C(=O)COC(C)=O | COC(=O)C([O])C(=O)COC(C)=O + [H] | 109.6 |

Deprotonation enthalpy

| substituent | molecule | product | deprotonation enthalpy (kcal/mol) |
| --- | --- | --- | --- |
| cyano | N#Cc1c[nH]c(C#N)n1 | N#Cc1c[n-]c(C#N)n1 | 311.8 |
| trifluoromethyl | N#Cc1c[nH]c(C(F)(F)F)n1 | N#Cc1c[n-]c(C(F)(F)F)n1 | 316.9 |
| bromo | N#Cc1c[nH]c(Br)n1 | N#Cc1c[n-]c(Br)n1 | 320.4 |
| methoxycarbonyl | COC(=O)c1nc(C#N)c[nH]1 | COC(=O)c1nc(C#N)c[n-]1 | 325.1 |
| acetamido | CC(=O)Nc1nc(C#N)c[nH]1 | CC(=O)Nc1nc(C#N)c[n-]1 | 326.4 |